**Calculated conformers (isolated molecules, atoms numbered as in the SMILES, hydrogens last, from a machine-learned potential, ±0.004 eV)**

**CCO[C@@H](NC(C)=O)[Si](C)(C)[C@H]1C[C@@H]([C@H](O)n2ncnn2)CCO1**

| conformer | shape | ΔE (eV) |
| --- | --- | --- |
| 1 | C1-C2-O3-C4 -103°; C2-O3-C4-N5 70°; O3-C4-N5-C6 -99°; C4-N5-C6-C7 179°; O3-C4-Si9-C10 179°; Si9 on C12 equatorial; C15 on C14 equatorial; hydrogen bond N5-H···O24 2.08 Å | 0.000 |
| 2 | C1-C2-O3-C4 -72°; C2-O3-C4-N5 100°; O3-C4-N5-C6 -115°; C4-N5-C6-C7 -179°; O3-C4-Si9-C10 175°; Si9 on C12 equatorial; C15 on C14 equatorial | 0.037 |
| 3 | C1-C2-O3-C4 -166°; C2-O3-C4-N5 -53°; O3-C4-N5-C6 -71°; C4-N5-C6-C7 -13°; O3-C4-Si9-C10 128°; Si9 on C12 equatorial; C15 on C14 equatorial; hydrogen bond N5-H···O24 2.14 Å | 0.058 |
| 4 | C1-C2-O3-C4 80°; C2-O3-C4-N5 68°; O3-C4-N5-C6 -126°; C4-N5-C6-C7 11°; O3-C4-Si9-C10 -81°; Si9 on C12 equatorial; C15 on C14 equatorial | 0.129 |
| 5 | C1-C2-O3-C4 -67°; C2-O3-C4-N5 99°; O3-C4-N5-C6 79°; C4-N5-C6-C7 -171°; O3-C4-Si9-C10 -157°; Si9 on C12 equatorial; C15 on C14 equatorial | 0.156 |

**CCO[C@@H](NC(C)=O)c1cncc(Sc2ccc[nH]2)n1**

| conformer | shape | ΔE (eV) |
| --- | --- | --- |
| 1 | C1-C2-O3-C4 -99°; C2-O3-C4-N5 73°; O3-C4-N5-C6 -98°; C4-N5-C6-C7 -177°; O3-C4-C9-C10 72° | 0.000 |
| 2 | C1-C2-O3-C4 -105°; C2-O3-C4-N5 68°; O3-C4-N5-C6 -157°; C4-N5-C6-C7 31°; O3-C4-C9-C10 11° | 0.012 |
| 3 | C1-C2-O3-C4 -175°; C2-O3-C4-N5 153°; O3-C4-N5-C6 -80°; C4-N5-C6-C7 174°; O3-C4-C9-C10 89° | 0.012 |
| 4 | C1-C2-O3-C4 -82°; C2-O3-C4-N5 147°; O3-C4-N5-C6 -83°; C4-N5-C6-C7 169°; O3-C4-C9-C10 97° | 0.057 |
| 5 | C1-C2-O3-C4 -104°; C2-O3-C4-N5 68°; O3-C4-N5-C6 77°; C4-N5-C6-C7 -36°; O3-C4-C9-C10 23°; hydrogen bond N19-H···O8 2.11 Å | 0.079 |

**CCO[C@@](NC)([C@@H](CO)C(F)(F)F)[Si](C)(C)c1cn[nH]c1C**

| conformer | shape | ΔE (eV) |
| --- | --- | --- |
| 1 | C1-C2-O3-C4 172°; C2-O3-C4-N5 174°; O3-C4-N5-C6 -62°; O3-C4-C7-C8 -172°; C4-C7-C8-O9 67°; hydrogen bond O9-H···N5 1.96 Å | 0.000 |
| 2 | C1-C2-O3-C4 166°; C2-O3-C4-N5 -58°; O3-C4-N5-C6 -49°; O3-C4-C7-C8 47°; C4-C7-C8-O9 -141° | 0.005 |
| 3 | C1-C2-O3-C4 166°; C2-O3-C4-N5 49°; O3-C4-N5-C6 178°; O3-C4-C7-C8 -77°; C4-C7-C8-O9 42°; hydrogen bond N5-H···O9 2.19 Å; hydrogen bond O9-H···O3 2.12 Å | 0.115 |
| 4 | C1-C2-O3-C4 -109°; C2-O3-C4-N5 60°; O3-C4-N5-C6 178°; O3-C4-C7-C8 -74°; C4-C7-C8-O9 42°; hydrogen bond N5-H···O9 2.24 Å; hydrogen bond O9-H···O3 1.96 Å | 0.153 |
| 5 | C1-C2-O3-C4 90°; C2-O3-C4-N5 158°; O3-C4-N5-C6 -58°; O3-C4-C7-C8 -178°; C4-C7-C8-O9 62°; hydrogen bond O9-H···N5 1.93 Å | 0.167 |

**CCO[C@@H](NC)[P@@](CC(C)(C)C)[C@@H]1CCOc2nnoc2C1**

| conformer | shape | ΔE (eV) |
| --- | --- | --- |
| 1 | C1-C2-O3-C4 -178°; C2-O3-C4-N5 -54°; O3-C4-N5-C6 -55°; O3-C4-P7-C8 50°; C4-P7-C8-C9 -134° | 0.000 |
| 2 | C1-C2-O3-C4 -172°; C2-O3-C4-N5 110°; O3-C4-N5-C6 -60°; O3-C4-P7-C8 71°; C4-P7-C8-C9 -123° | 0.012 |
| 3 | C1-C2-O3-C4 180°; C2-O3-C4-N5 111°; O3-C4-N5-C6 -61°; O3-C4-P7-C8 66°; C4-P7-C8-C9 -155° | 0.017 |
| 4 | C1-C2-O3-C4 -178°; C2-O3-C4-N5 -54°; O3-C4-N5-C6 -56°; O3-C4-P7-C8 53°; C4-P7-C8-C9 -135° | 0.131 |
| 5 | C1-C2-O3-C4 78°; C2-O3-C4-N5 120°; O3-C4-N5-C6 -63°; O3-C4-P7-C8 -150°; C4-P7-C8-C9 -94° | 0.169 |

**CCO[C@@H](NC)[P@](CC(C)(C)C)[C@@H]1CCOc2nnoc2C1**

| conformer | shape | ΔE (eV) |
| --- | --- | --- |
| 1 | C1-C2-O3-C4 174°; C2-O3-C4-N5 66°; O3-C4-N5-C6 47°; O3-C4-P7-C8 159°; C4-P7-C8-C9 151° | 0.000 |
| 2 | C1-C2-O3-C4 76°; C2-O3-C4-N5 122°; O3-C4-N5-C6 -60°; O3-C4-P7-C8 -63°; C4-P7-C8-C9 130° | 0.012 |
| 3 | C1-C2-O3-C4 178°; C2-O3-C4-N5 155°; O3-C4-N5-C6 -63°; O3-C4-P7-C8 -104°; C4-P7-C8-C9 96° | 0.053 |
| 4 | C1-C2-O3-C4 173°; C2-O3-C4-N5 64°; O3-C4-N5-C6 54°; O3-C4-P7-C8 106°; C4-P7-C8-C9 91° | 0.117 |
| 5 | C1-C2-O3-C4 -176°; C2-O3-C4-N5 115°; O3-C4-N5-C6 -67°; O3-C4-P7-C8 52°; C4-P7-C8-C9 101° | 0.170 |